Reaction energies (computed, gas phase, 298.15 K, ±0.8 kcal/mol)

reaction: type | ΔH (kcal/mol) | Gibbs energy of reaction (kcal/mol) | log10 K
- CC(C)C1(Cl)CCCC1Cc1cncnn1 + methane (C) → ethane (CC) + CCC1(Cl)CCCC1Cc1cncnn1: exchange of groups with methane | 3.1 | 1.5 | -1.1
- CC(C)C1(Cl)CCCC1Cc1cncnn1 + nitric acid (O[N+](=O)[O-]) → CC(C)C1(Cl)CCCC1Cc1cnc([N+](=O)[O-])nn1 + water (O): nitration of the aromatic ring with nitric acid | -22.4 | -20.5 | 15.0
- CC(C)C1(Cl)CCCC1Cc1cncnn1 + chlorine (ClCl) → CC(C)C1(Cl)CCCC1C(Cl)c1cncnn1 + hydrogen chloride (Cl): chlorination of a saturated carbon | -26.6 | -25.4 | 18.6
- CC(C)C1(Cl)CCCC1Cc1cncnn1 + methane (C) → CC1(Cl)CCCC1Cc1cncnn1 + propane (CCC): exchange of groups with methane | 3.0 | 0.5 | -0.4
- CC(C)C1(Cl)CCCC1Cc1cncnn1 + nitric acid (O[N+](=O)[O-]) → CC(C)C1(Cl)CCCC1Cc1nncnc1[N+](=O)[O-] + water (O): nitration of the aromatic ring with nitric acid | -23.5 | -21.9 | 16.1
- CC(C)C1(Cl)CCCC1Cc1cncnn1 + chlorine (ClCl) → CC(C)C1(Cl)CCCC1Cc1cnc(Cl)nn1 + hydrogen chloride (Cl): chlorination of the aromatic ring | -28.4 | -27.5 | 20.2
- CC(C)C1(Cl)CCCC1Cc1cncnn1 → CC(C)C1=C(Cc2cncnn2)CCC1 + hydrogen chloride (Cl): loss of hydrogen chloride | 13.3 | 1.5 | -1.1
- CC(C)C1(Cl)CCCC1Cc1cncnn1 → CC(C)=C1CCCC1Cc1cncnn1 + hydrogen chloride (Cl): loss of hydrogen chloride | 13.2 | 1.7 | -1.3
- CC(C)c1ccnc(N(C)C)c1 + nitric acid (O[N+](=O)[O-]) → CC(C)c1cc(N(C)C)ncc1[N+](=O)[O-] + water (O): nitration of the aromatic ring with nitric acid | -28.5 | -27.0 | 19.8
- CC(C)c1ccnc(N(C)C)c1 + methane (C) → propane (CCC) + Cc1ccnc(N(C)C)c1: exchange of groups with methane | 3.8 | 1.3 | -1.0
- CC(C)c1ccnc(N(C)C)c1 + nitric acid (O[N+](=O)[O-]) → CC(C)c1ccnc(N(C)C)c1[N+](=O)[O-] + water (O): nitration of the aromatic ring with nitric acid | -23.3 | -21.2 | 15.6
- CC(C)c1ccnc(N(C)C)c1 + chlorine (ClCl) → CC(C)c1ccnc(N(C)C)c1Cl + hydrogen chloride (Cl): chlorination of the aromatic ring | -25.1 | -23.5 | 17.2
- CC(C)c1ccnc(N(C)C)c1 + methane (C) → ethane (CC) + CCc1ccnc(N(C)C)c1: exchange of groups with methane | 3.9 | 2.6 | -1.9
- CC(C)c1ccnc(N(C)C)c1 + chlorine (ClCl) → CN(C)c1cc(C(C)(C)Cl)ccn1 + hydrogen chloride (Cl): chlorination of a saturated carbon | -30.7 | -29.6 | 21.7
- CC(C)c1ccnc(N(C)C)c1 + chlorine (ClCl) → CC(C)c1ccnc(N(C)CCl)c1 + hydrogen chloride (Cl): chlorination of a saturated carbon | -33.3 | -32.1 | 23.5
- CC(C)c1ccnc(N(C)C)c1 + chlorine (ClCl) → CC(C)c1cc(N(C)C)ncc1Cl + hydrogen chloride (Cl): chlorination of the aromatic ring | -28.7 | -28.0 | 20.5
- CC(=O)NCC#CCF + methane (C) → CC#CCF + N-methylacetamide (CNC(C)=O): exchange of groups with methane | 1.2 | -1.8 | 1.3
- CC(=O)NCC#CCF + methane (C) → fluoromethylacetylene (C#CCF) + CCNC(C)=O: exchange of groups with methane | 4.3 | 3.0 | -2.2
- CC(=O)NCC#CCF + hydrogen ([H][H]) → CC(=O)NCC=CCF: hydrogenation of the C#C bond to C=C | -43.6 | -33.9 | 24.9
- CC(=O)NCC#CCF + water (O) → acetic acid (CC(=O)O) + NCC#CCF: hydrolysis of the C(=O)-N bond | 4.3 | 3.2 | -2.3
- CC(=O)NCC#CCF + chlorine (ClCl) → CC(=O)NC(Cl)C#CCF + hydrogen chloride (Cl): chlorination of a saturated carbon | -27.8 | -27.1 | 19.9
- CC(=O)NCC#CCF + chlorine (ClCl) → O=C(CCl)NCC#CCF + hydrogen chloride (Cl): chlorination of a saturated carbon | -26.6 | -25.2 | 18.4
- NCC1CC([N+](=O)[O-])CCC1=O + hydroxylamine (NO) → NCC1CC([N+](=O)[O-])CCC1=NO + water (O): oxime formation | -8.9 | -7.9 | 5.8
- NCC1CC([N+](=O)[O-])CCC1=O + water (O) → NCC1CC([N+](=O)[O-])CCC1(O)O: hydration of the carbonyl group | -9.9 | 2.4 | -1.8
- NCC1CC([N+](=O)[O-])CCC1=O + chlorine (ClCl) → NC(Cl)C1CC([N+](=O)[O-])CCC1=O + hydrogen chloride (Cl): chlorination of a saturated carbon | -31.9 | -31.3 | 22.9
- NCC1CC([N+](=O)[O-])CCC1=O + methane (C) → CC1CC([N+](=O)[O-])CCC1=O + methylamine (CN): exchange of groups with methane | 6.5 | 3.7 | -2.7
- NCC1CC([N+](=O)[O-])CCC1=O + hydrogen ([H][H]) → NCC1CC([N+](=O)[O-])CCC1O: hydrogenation of the C=O bond | -17.7 | -8.8 | 6.4
- NCC1CC([N+](=O)[O-])CCC1=O + hydrogen cyanide (C#N) → N#CC1(O)CCC([N+](=O)[O-])CC1CN: addition of hydrogen cyanide to the carbonyl group | -15.4 | -3.9 | 2.9
- NCC1CC([N+](=O)[O-])CCC1=O + chlorine (ClCl) → NCC1CC([N+](=O)[O-])C(Cl)CC1=O + hydrogen chloride (Cl): chlorination of a saturated carbon | -27.2 | -26.8 | 19.6
- NCC1CC([N+](=O)[O-])CCC1=O + methylamine (CN) → CN=C1CCC([N+](=O)[O-])CC1CN + water (O): imine formation with methylamine | 0.1 | 1.2 | -0.9